Vibrations, calculated (gas phase, harmonic):

**C=CCC(=O)/C=C\CNC(C)=O, C9H13NO2**

Vibrational wavenumbers, cm⁻¹: 18, 37, 52, 58, 71, 90, 106, 176, 210, 243, 296, 373, 381, 406, 446, 486, 550, 595, 615, 646, 693, 747, 822, 853, 886, 924, 944, 961, 964, 1009, 1012, 1022, 1059, 1077, 1083, 1133, 1182, 1237, 1264, 1282, 1296, 1313, 1324, 1393, 1407, 1443, 1455, 1474, 1479, 1482, 1492, 1541, 1662, 1687, 1733, 1739, 3054, 3059, 3087, 3119, 3144, 3144, 3145, 3148, 3162, 3169, 3188, 3240, 3632
Zero-point energy: 546 kJ/mol
Entropy at 298.15 K (vibrations below 60 cm^-1 counted as 60): 493.7 J/(mol K)
Rotational constants (GHz): 1.741, 0.417, 0.405

**C=CCC(=O)/C=C\COC, C8H12O2**

Vibrational wavenumbers, cm⁻¹: 22, 51, 74, 101, 103, 135, 197, 239, 268, 309, 334, 410, 451, 516, 564, 607, 704, 766, 893, 933, 941, 960, 979, 1006, 1017, 1048, 1060, 1094, 1147, 1174, 1189, 1215, 1240, 1251, 1253, 1321, 1345, 1376, 1442, 1450, 1473, 1477, 1489, 1500, 1517, 1673, 1699, 1744, 2995, 2999, 3010, 3027, 3054, 3069, 3143, 3143, 3166, 3181, 3185, 3238
Zero-point energy: 484 kJ/mol
Entropy at 298.15 K (vibrations below 60 cm^-1 counted as 60): 448.4 J/(mol K)
Rotational constants (GHz): 4.307, 0.467, 0.431

**C=CC/C=C/C(=O)CC(=O)OC, C9H12O3**

Vibrational wavenumbers, cm⁻¹: 23, 40, 70, 87, 111, 124, 152, 161, 188, 216, 290, 317, 343, 413, 479, 504, 553, 561, 637, 647, 770, 816, 876, 890, 936, 945, 958, 976, 1023, 1026, 1047, 1064, 1135, 1160, 1186, 1212, 1219, 1260, 1300, 1302, 1328, 1337, 1340, 1378, 1462, 1469, 1476, 1480, 1498, 1507, 1691, 1693, 1740, 1788, 3014, 3063, 3066, 3090, 3147, 3149, 3154, 3158, 3163, 3173, 3186, 3240
Zero-point energy: 513 kJ/mol
Entropy at 298.15 K (vibrations below 60 cm^-1 counted as 60): 481.2 J/(mol K)
Rotational constants (GHz): 1.076, 0.700, 0.492